## Electron affinities of radicals (computed, isolated molecules, 298.15 K, ±0.5 kcal/mol)

radical,anion,electron affinity (kcal/mol)
CC[N]C(=O)NCOC(C)=O,CC[N-]C(=O)NCOC(C)=O,62.4
CCNC(=O)[N]COC(C)=O,CCNC(=O)[N-]COC(C)=O,65.6
[CH2]C(=O)OCNC(=O)NCC,[CH2-]C(=O)OCNC(=O)NCC,56.0
CC[N]C(=O)NC[N+](=O)[O-],CC[N-]C(=O)NC[N+](=O)[O-],69.3
CCNC(=O)[N]C[N+](=O)[O-],CCNC(=O)[N-]C[N+](=O)[O-],76.0
CN(C)C[N]C(=O)NCBr,CN(C)C[N-]C(=O)NCBr,72.8
CN(C)C[N]C(=O)NCC(C)(C)C,CN(C)C[N-]C(=O)NCC(C)(C)C,59.2
CN(C)CNC(=O)[N]CC(C)(C)C,CN(C)CNC(=O)[N-]CC(C)(C)C,59.6
CN(C)C[N]C(=O)NCC(N)=O,CN(C)C[N-]C(=O)NCC(N)=O,70.8
CN(C)CNC(=O)[N]CC(N)=O,CN(C)CNC(=O)[N-]CC(N)=O,69.1
CN(C)CNC(=O)N[CH]C(N)=O,CN(C)CNC(=O)N[CH-]C(N)=O,38.0
CN(C)CNC(=O)NCC([NH])=O,CN(C)CNC(=O)NCC([NH-])=O,76.1
CN(C)C[N]C(=O)NCC1CC1,CN(C)C[N-]C(=O)NCC1CC1,58.4
CN(C)CNC(=O)[N]CC1CC1,CN(C)CNC(=O)[N-]CC1CC1,59.6
CN(C)C[N]C(=O)NCC=O,CN(C)C[N-]C(=O)NCC=O,66.0
CN(C)CNC(=O)[N]CC=O,CN(C)CNC(=O)[N-]CC=O,67.2
CN(C)CNC(=O)N[CH]C=O,CN(C)CNC(=O)N[CH-]C=O,44.7
CN(C)C[N]C(=O)NCF,CN(C)C[N-]C(=O)NCF,65.9
CN(C)CNC(=O)[N]CF,CN(C)CNC(=O)[N-]CF,66.5